## Isomers (calculated, isolated molecules, 298.15 K)

### C9H9N3O6S2 (±0.9 kcal/mol)

isomer: enthalpy above the lowest of these (kcal/mol)
NS(=O)(=O)c1cccc(S(=O)(=O)c2conc2NO)c1: 28.2
COc1c(S(N)(=O)=O)cccc1S(=O)(=O)c1nnco1: 0.0

### C9H8FN (±0.2 kcal/mol)

N=C/C=C\c1ccc(F)cc1: 3.0
N=C/C=C/c1ccc(F)cc1: 0.0

### C14H18NO4PS (±0.3 kcal/mol)

C#Cc1ccc(P(C)C)c2c1[C@H](OCC)[C@H](S(N)(=O)=O)O2: 0.0
C#Cc1ccc(P(C)C)c2c1[C@H](OCC)[C@@H](S(N)(=O)=O)O2: 0.3

### C5H12N2O3 (±0.5 kcal/mol)

COCC[C@H](C)N[N+](=O)[O-]: 97.3
C[C@H](CN(C)C)O[N+](=O)[O-]: 114.4
COC(=O)C[C@](N)(O)CN: 6.8
C[C@H](CCCN)O[N+](=O)[O-]: 103.2
CC(=O)NC[C@](N)(O)CO: 0.0

### C13H27NS (±0.7 kcal/mol)

C[C@H]1CCCC[C@H]1[C@](C)(CS)CN(C)C: 5.5
C[C@H]1CC[C@@H](CN(C)C)[C@@H](C(C)(C)C)S1: 0.0

### C9H14O2 (±0.2 kcal/mol)

C=C/C=C(/OC)C(=O)C(C)C: 0.0
C=C/C=C(\OC)C(=O)C(C)C: 1.0

### C10H14 (±0.5 kcal/mol)

CCc1ccccc1CC: 0.0
C=CCC1=C[C@H]2CC[C@@H]1C2: 35.2
C#CCCC=C=CC(C)C: 79.1
C=C(C)/C=C/C(=C)C1CC1: 54.2
CC#C[C@H]1C=C1C(C)(C)C: 90.3

### C12H8FNO2 (±0.3 kcal/mol)

C#C[C@H]1C(=O)NC(=O)[C@@H]1c1ccc(F)cc1: 0.0
C#C[C@H]1C(=O)NC(=O)[C@H]1c1ccc(F)cc1: 1.3